Calculated isomers (isolated molecules, 298.15 K, from a machine-learned potential, ±0.9 kJ/mol):

C14H14ClNO3:

| isomer | enthalpy above the lowest of these (kJ/mol) |
| --- | --- |
| COC(=O)[C@H]1C[C@@H](/C=N/c2ccc(Cl)cc2C=O)C1 | 0.0 |
| COC(=O)[C@H]1C[C@H](/C=N/c2ccc(Cl)cc2C=O)C1 | 0.6 |
| COC(=O)[C@H]1C[C@@H](/C=N\c2ccc(Cl)cc2C=O)C1 | 8.0 |
| COC(=O)[C@H]1C[C@H](/C=N\c2ccc(Cl)cc2C=O)C1 | 10.6 |

C5H6N4O2S:

| isomer | enthalpy above the lowest of these (kJ/mol) |
| --- | --- |
| NC(=O)Cc1nnc(/C=N/O)s1 | 0.0 |
| NC(=O)Cc1nnc(/C=N\O)s1 | 0.1 |

C4H9NO2:

| isomer | enthalpy above the lowest of these (kJ/mol) |
| --- | --- |
| CO/C=N/COC | 0.0 |
| CO/C=N\COC | 16.4 |